**Bond strengths, computed (isolated molecules, 298.15 K, ±0.4 kcal/mol)**

C=CC(O)C#N:

| bond | radicals formed | bond dissociation enthalpy (kcal/mol) |
| --- | --- | --- |
| C-H | [CH]=CC(O)C#N + hydrogen atom, [H] | 112.1 |
| C-H | C=[C]C(O)C#N + hydrogen atom, [H] | 111.0 |
| O-H | C=CC([O])C#N + hydrogen atom, [H] | 108.2 |
| C-C | C=C[CH]O + [C]#N | 97.2 |
| C-C | vinyl radical, [CH]=C + N#C[CH]O | 88.0 |
| C-H | C=C[C](O)C#N + hydrogen atom, [H] | 75.3 |
| C-O | C=C[CH]C#N + hydroxyl radical, [OH] | 72.7 |

C=CC(O)C(=C)C:

| bond | radicals formed | bond dissociation enthalpy (kcal/mol) |
| --- | --- | --- |
| C-H | [CH]=C(C)C(O)C=C + hydrogen atom, [H] | 112.0 |
| C-H | [CH]=CC(O)C(=C)C + hydrogen atom, [H] | 111.6 |
| C-H | C=[C]C(O)C(=C)C + hydrogen atom, [H] | 109.4 |
| O-H | C=CC([O])C(=C)C + hydrogen atom, [H] | 106.9 |
| C-C | C=[C]C(O)C=C + methyl radical, [CH3] | 101.0 |
| C-H | [CH2]C(=C)C(O)C=C + hydrogen atom, [H] | 89.1 |
| C-C | vinyl radical, [CH]=C + C=C(C)[CH]O | 83.1 |
| C-C | C=C[CH]O + C=[C]C | 79.2 |
| C-H | C=C[C](O)C(=C)C + hydrogen atom, [H] | 72.0 |
| C-O | C=C[CH]C(=C)C + hydroxyl radical, [OH] | 71.8 |

C=CC(O)C(C)C:

| bond | radicals formed | bond dissociation enthalpy (kcal/mol) |
| --- | --- | --- |
| C-H | [CH]=CC(O)C(C)C + hydrogen atom, [H] | 111.1 |
| C-H | C=[C]C(O)C(C)C + hydrogen atom, [H] | 109.1 |
| O-H | C=CC([O])C(C)C + hydrogen atom, [H] | 106.5 |
| C-H | [CH2]C(C)C(O)C=C + hydrogen atom, [H] | 101.7 |
| C-H | C=CC(O)[C](C)C + hydrogen atom, [H] | 97.6 |
| C-C | vinyl radical, [CH]=C + CC(C)[CH]O | 97.5 |
| C-C | C=CC(O)[CH]C + methyl radical, [CH3] | 89.3 |
| C-O | C=C[CH]C(C)C + hydroxyl radical, [OH] | 81.9 |
| C-H | C=C[C](O)C(C)C + hydrogen atom, [H] | 81.0 |
| C-C | C=C[CH]O + isopropyl radical, C[CH]C | 69.8 |

C=CC(O)C1CC1:

| bond | radicals formed | bond dissociation enthalpy (kcal/mol) |
| --- | --- | --- |
| C-H | [CH]=CC(O)C1CC1 + hydrogen atom, [H] | 111.4 |
| C-H | C=CC(O)C1[CH]C1 + hydrogen atom, [H] | 109.2 |
| C-H | C=[C]C(O)C1CC1 + hydrogen atom, [H] | 109.0 |
| C-H | C=CC(O)[C]1CC1 + hydrogen atom, [H] | 107.9 |
| O-H | C=CC([O])C1CC1 + hydrogen atom, [H] | 106.5 |
| C-C | vinyl radical, [CH]=C + O[CH]C1CC1 | 95.9 |
| C-C | C=C[CH]O + [CH]1CC1 | 80.3 |
| C-O | C=C[CH]C1CC1 + hydroxyl radical, [OH] | 79.7 |
| C-H | C=C[C](O)C1CC1 + hydrogen atom, [H] | 77.2 |